Torsional profiles (calculated, gas phase, the rest relaxed at each angle, atoms numbered as in the SMILES, hydrogens last, from a machine-learned potential, ±0.004 eV)

C/N=N/Cc1cccs1

N2-N3-C4-C5 angle (degrees): relative energy (eV)
0: 0.050
30: 0.073
60: 0.056
90: 0.012
120: 0.000
150: 0.031
180: 0.070
210: 0.031
240: 0.000
270: 0.012
300: 0.056
330: 0.073

N#CCc1cc[nH]n1

C2-C3-C4-C5 angle (degrees): relative energy (eV)
0: 0.001
30: 0.000
60: 0.010
90: 0.035
120: 0.061
150: 0.073
180: 0.075
210: 0.073
240: 0.061
270: 0.035
300: 0.010
330: 0.000

CCc1cccc2ccccc12

C1-C2-C3-C4 angle (degrees): relative energy (eV)
0: 0.016
30: 0.068
60: 0.083
90: 0.008
120: 0.049
150: 0.258
180: 0.337
210: 0.258
240: 0.049
270: 0.008
300: 0.083
330: 0.068